## Isomers (computed, isolated molecules, 298.15 K)

### C13H23ClFN (±3 kJ/mol)

isomer: relative enthalpy (kJ/mol)
CC[C@]1(CN)C[C@]2(F)[C@H](Cl)C[C@]12C(C)(C)C: 166.0
F[C@H]1C[C@@H](CCC2CCCC2)C[C@H](Cl)CN1: 25.6
CC(C)(C)N[C@H]1CC[C@@H]2CCC[C@H](F)[C@]21Cl: 0.0

### C11H14BNO4 (±1.1 kJ/mol)

O=[N+]([O-])c1ccc([C@H]2CC[C@H](B(O)O)C2)cc1: 0.6
O=[N+]([O-])c1ccc([C@H]2CC[C@@H](B(O)O)C2)cc1: 0.0

### C10H9NO2 (±2 kJ/mol)

O=[N+]([O-])CC#CCc1ccccc1: 338.9
CC(=O)OC#CCc1ccncc1: 120.6
CC(=O)OCC#Cc1ccncc1: 70.6
Nc1ccc(C#CCC(=O)O)cc1: 0.0